Bond strengths, computed (isolated molecules, 298.15 K, ±0.4 kcal/mol):

**COCc1cnc[nH]1**

bond: radicals formed | bond dissociation enthalpy (kcal/mol)
- C-H: COCc1[c]nc[nH]1 + [H] | 117.4
- C-H: COCc1cn[c][nH]1 + [H] | 116.6
- C-C: [CH2]OC + [c]1cnc[nH]1 | 108.2
- C-H: [CH2]OCc1cnc[nH]1 + [H] | 96.8
- N-H: COCC1=CN=C[N]1 + [H] | 95.1
- C-H: CO[CH]c1cnc[nH]1 + [H] | 84.6
- C-O: [CH3] + [O]Cc1cnc[nH]1 | 84.6
- C-O: C[O] + [CH2]c1cnc[nH]1 | 72.2

**CC(=O)NC(C)=S**

- C-N: CC([NH])=O + C[C]=S | 98.5
- C-H: [CH2]C(=O)NC(C)=S + [H] | 98.1
- C-H: [CH2]C(=S)NC(C)=O + [H] | 88.5
- C-C: [CH3] + CC(=S)N[C]=O | 88.2
- N-H: CC(=O)[N]C(C)=S + [H] | 88.1
- C-C: CC(=O)N[C]=S + [CH3] | 83.6
- C-N: C[C]=O + CC([NH])=S | 81.7

**CNS(=O)(=O)CF**

- C-F: [CH2]S(=O)(=O)NC + [F] | 109.3
- N-H: C[N]S(=O)(=O)CF + [H] | 101.6
- C-H: CNS(=O)(=O)[CH]F + [H] | 100.4
- C-H: [CH2]NS(=O)(=O)CF + [H] | 95.7
- C-N: [CH3] + [NH]S(=O)(=O)CF | 90.8
- N-S: C[NH] + O=[S](=O)CF | 76.2
- C-S: CN[S](=O)=O + [CH2]F | 70.2

**N#CCc1ccccn1**

- C-H: N#CCc1[c]cccn1 + [H] | 114.1
- C-H: N#CCc1cc[c]cn1 + [H] | 113.9
- C-H: N#CCc1c[c]ccn1 + [H] | 112.4
- C-C: [C]#N + [CH2]c1ccccn1 | 109.6
- C-H: N#CCc1ccc[c]n1 + [H] | 107.8
- C-C: [CH2]C#N + [c]1ccccn1 | 92.4
- C-H: N#C[CH]c1ccccn1 + [H] | 84.6

**N#CC(N)CCF**

- C-F: [CH2]CC(N)C#N + [F] | 112.7
- C-C: [C]#N + N[CH]CCF | 111.4
- N-H: N#CC([NH])CCF + [H] | 102.6
- C-H: N#CC(N)[CH]CF + [H] | 102.5
- C-H: N#CC(N)C[CH]F + [H] | 100.3
- C-C: [CH2]C(N)C#N + [CH2]F | 93.6
- C-H: N#C[C](N)CCF + [H] | 82.1
- C-N: N#C[CH]CCF + [NH2] | 78.6
- C-C: N#C[CH]N + [CH2]CF | 75.1

**COC(=O)CC(N)CO**

- O-H: COC(=O)CC(N)C[O] + [H] | 106.8
- N-H: COC(=O)CC([NH])CO + [H] | 101.4
- C-O: C[O] + NC(CO)C[C]=O | 101.0
- C-H: [CH2]OC(=O)CC(N)CO + [H] | 99.5
- C-O: [CH2]C(N)CC(=O)OC + [OH] | 96.8
- C-H: COC(=O)[CH]C(N)CO + [H] | 95.5
- C-C: CO[C]=O + [CH2]C(N)CO | 95.0
- C-H: COC(=O)CC(N)[CH]O + [H] | 93.9
- C-H: COC(=O)C[C](N)CO + [H] | 92.4
- C-O: [CH3] + NC(CO)CC([O])=O | 88.6
- C-N: COC(=O)C[CH]CO + [NH2] | 88.2
- C-C: COC(=O)C[CH]N + [CH2]O | 82.0
- C-C: [CH2]C(=O)OC + N[CH]CO | 81.9

**C=CC(C=O)CO**

- C-H: [CH]=CC(C=O)CO + [H] | 110.9
- C-H: C=[C]C(C=O)CO + [H] | 108.7
- O-H: C=CC(C=O)C[O] + [H] | 107.9
- C-O: [CH2]C(C=C)C=O + [OH] | 96.1
- C-H: C=CC([CH]O)C=O + [H] | 95.2
- C-C: [CH]=C + O=C[CH]CO | 91.8
- C-H: C=CC([C]=O)CO + [H] | 90.7
- C-H: C=C[C](C=O)CO + [H] | 78.7
- C-C: C=C[CH]CO + [CH]=O | 70.8
- C-C: C=C[CH]C=O + [CH2]O | 67.8

**CC(=O)C(=O)CC(=O)O**

- O-H: CC(=O)C(=O)CC([O])=O + [H] | 111.4
- C-O: CC(=O)C(=O)C[C]=O + [OH] | 109.7
- C-H: [CH2]C(=O)C(=O)CC(=O)O + [H] | 95.5
- C-H: CC(=O)C(=O)[CH]C(=O)O + [H] | 92.9
- C-C: [CH3] + O=[C]C(=O)CC(=O)O | 84.5
- C-C: [CH2]C(=O)C(C)=O + O=[C]O | 84.2
- C-C: CC(=O)[C]=O + [CH2]C(=O)O | 78.8
- C-C: C[C]=O + O=[C]CC(=O)O | 75.3